Distorted molecules, calculated positions (Å), relaxed positions (Å), forces (eV/Å, ±0.009) and work on the way back, half of force times distance (eV). Atoms in the order of the SMILES, hydrogens last

O=C1[C@@H](c2ccncc2)CC[C@@H]1c1ccco1

Positions:
O1 -1.459 0.418 -0.883
C2 -0.526 0.294 -0.168
C3 0.567 -0.794 -0.360
C4 0.925 -1.069 -1.771
C5 2.243 -0.968 -2.302
C6 2.499 -1.210 -3.631
N7 1.512 -1.623 -4.485
C8 0.275 -1.755 -3.988
C9 -0.044 -1.516 -2.692
C10 1.717 -0.379 0.595
C11 1.020 0.295 1.790
C12 -0.195 1.060 1.128
C13 -1.370 1.313 1.983
C14 -2.046 2.399 2.346
C15 -3.155 1.977 3.145
C16 -3.013 0.639 3.233
O17 -1.947 0.190 2.500
H18 0.147 -1.703 0.134
H19 3.047 -0.673 -1.678
H20 3.425 -1.135 -4.029
H21 -0.498 -2.024 -4.724
H22 -1.094 -1.628 -2.306
H23 2.286 0.433 0.092
H24 2.353 -1.127 0.859
H25 1.616 0.873 2.407
H26 0.571 -0.537 2.415
H27 0.199 2.033 0.803
H28 -1.762 3.425 2.066
H29 -3.867 2.582 3.677
H30 -3.587 -0.144 3.735

Relaxed positions:
O1 -1.440 0.466 -0.850
C2 -0.489 0.276 -0.141
C3 0.599 -0.789 -0.341
C4 0.930 -1.072 -1.778
C5 2.219 -0.936 -2.286
C6 2.453 -1.217 -3.628
N7 1.511 -1.615 -4.482
C8 0.276 -1.747 -3.986
C9 -0.060 -1.494 -2.664
C10 1.722 -0.323 0.584
C11 0.976 0.272 1.781
C12 -0.164 1.068 1.137
C13 -1.352 1.313 1.984
C14 -2.027 2.429 2.353
C15 -3.116 1.989 3.175
C16 -3.015 0.642 3.238
O17 -1.944 0.206 2.519
H18 0.155 -1.693 0.095
H19 3.042 -0.627 -1.660
H20 3.452 -1.116 -4.035
H21 -0.484 -2.071 -4.685
H22 -1.083 -1.609 -2.334
H23 2.306 0.459 0.094
H24 2.401 -1.126 0.862
H25 1.608 0.892 2.414
H26 0.557 -0.525 2.396
H27 0.210 2.037 0.794
H28 -1.784 3.437 2.068
H29 -3.866 2.594 3.650
H30 -3.591 -0.121 3.728

Forces:
O1 -1.304 0.641 -0.687
C2 1.812 -1.188 1.147
C3 0.502 -0.221 1.417
C4 0.774 -0.756 -1.721
C5 -1.247 0.273 0.811
C6 -4.322 -1.140 0.175
N7 0.846 0.447 0.333
C8 0.426 -0.119 -1.790
C9 -1.542 0.494 2.717
C10 -1.784 3.665 -1.381
C11 -3.082 -2.771 -1.181
C12 1.080 0.470 0.190
C13 0.762 -1.255 -0.493
C14 -0.158 2.252 -0.183
C15 0.418 -0.054 0.336
C16 -0.653 -1.215 0.229
O17 -0.416 0.317 0.413
H18 -0.127 0.408 -0.557
H19 0.601 0.256 0.527
H20 2.751 0.264 -1.145
H21 0.425 -0.020 0.490
H22 1.170 0.079 -0.691
H23 -0.006 -0.555 0.145
H24 1.702 -2.175 0.665
H25 1.161 1.273 0.966
H26 0.449 0.940 -0.438
H27 -0.177 -0.051 -0.071
H28 -0.325 -0.744 0.209
H29 -0.058 -0.017 -0.149
H30 0.322 0.502 -0.283

Work:
O1 -0.008
C2 0.060
C3 0.021
C4 0.009
C5 0.026
C6 0.104
N7 0.002
C8 -0.002
C9 0.056
C10 0.106
C11 0.105
C12 0.019
C13 0.007
C14 0.032
C15 0.013
C16 -0.001
O17 0.006
H18 0.012
H19 0.009
H20 0.043
H21 0.013
H22 0.017
H23 -0.007
H24 0.041
H25 0.011
H26 0.007
H27 -0.001
H28 -0.001
H29 0.002
H30 0.006

Sum of the work: 0.705 eV. Energy above the relaxed shape: 0.692 eV

CC[C@@H](Br)CS(C)(=O)=O

Positions:
C1 -0.749 -2.046 0.987
C2 -1.493 -1.289 0.061
C3 -1.326 0.259 0.262
Br4 -2.373 0.628 1.865
C5 0.001 0.876 0.417
S6 1.000 0.652 -1.096
C7 2.302 1.672 -0.842
O8 0.127 1.176 -2.164
O9 1.413 -0.679 -1.169
H10 -1.028 -1.900 2.042
H11 0.338 -1.953 0.916
H12 -0.998 -3.119 0.776
H13 -2.457 -1.647 -0.030
H14 -1.039 -1.380 -1.046
H15 -1.899 0.845 -0.517
H16 0.584 0.360 1.258
H17 0.000 1.917 0.610
H18 2.944 1.730 -1.705
H19 2.902 1.419 0.064
H20 1.945 2.763 -0.715

Relaxed positions:
C1 -0.727 -2.123 0.998
C2 -1.478 -1.252 0.002
C3 -1.394 0.243 0.264
Br4 -2.364 0.700 1.910
C5 0.007 0.812 0.422
S6 0.944 0.642 -1.091
C7 2.310 1.729 -0.826
O8 0.146 1.173 -2.159
O9 1.456 -0.695 -1.179
H10 -1.035 -1.910 2.021
H11 0.349 -1.980 0.912
H12 -0.931 -3.173 0.799
H13 -2.534 -1.521 -0.018
H14 -1.084 -1.421 -1.003
H15 -1.921 0.793 -0.510
H16 0.565 0.314 1.213
H17 -0.046 1.880 0.629
H18 2.929 1.639 -1.716
H19 2.864 1.403 0.050
H20 1.947 2.746 -0.717

Forces:
C1 1.659 -3.664 2.359
C2 2.666 3.833 -4.973
C3 -3.289 -0.189 -1.090
Br4 -0.172 0.518 0.637
C5 2.843 -2.035 0.921
S6 -5.160 1.683 -1.102
C7 1.797 3.696 1.414
O8 1.739 -0.488 1.334
O9 1.293 -2.524 -0.172
H10 -0.046 0.181 -0.334
H11 -0.174 0.077 -0.107
H12 0.533 0.644 0.359
H13 -2.253 0.145 0.016
H14 -0.828 -0.317 2.190
H15 0.672 -0.907 0.685
H16 -0.676 0.726 -1.070
H17 -0.415 0.971 0.178
H18 0.162 -0.470 -0.388
H19 -0.589 -0.114 -0.769
H20 0.238 -1.770 -0.089

Work:
C1 0.172
C2 0.238
C3 0.112
Br4 0.032
C5 0.076
S6 0.133
C7 0.124
O8 0.021
O9 0.049
H10 0.003
H11 -0.002
H12 0.005
H13 0.096
H14 0.072
H15 0.019
H16 0.014
H17 -0.007
H18 0.022
H19 0.017
H20 0.015

Sum of the work: 1.211 eV. Energy above the relaxed shape: 1.212 eV

COCC(=O)O/N=C/CC(C)=O

Positions:
C1 0.059 0.447 -4.935
O2 -1.366 0.969 -4.242
C3 -0.966 1.425 -2.826
C4 -0.894 0.191 -1.784
O5 -0.680 -0.944 -2.468
O6 -0.645 0.498 -0.589
N7 -0.479 -0.461 0.242
C8 -0.432 0.267 1.431
C9 -0.254 -0.762 2.557
C10 0.900 -0.390 3.500
C11 1.369 -1.365 4.415
O12 1.500 0.645 3.339
H13 0.318 -0.238 -4.396
H14 0.660 1.115 -4.528
H15 -0.364 0.392 -5.830
H16 -0.042 2.012 -2.707
H17 -1.833 1.828 -2.576
H18 -0.362 1.195 1.612
H19 -1.146 -0.825 3.197
H20 -0.086 -1.665 2.145
H21 2.108 -0.902 5.002
H22 1.765 -2.281 3.971
H23 0.651 -1.778 5.051

Relaxed positions:
C1 -0.088 0.603 -4.820
O2 -1.240 1.096 -4.157
C3 -0.998 1.426 -2.828
C4 -0.848 0.210 -1.927
O5 -0.868 -0.933 -2.260
O6 -0.685 0.669 -0.648
N7 -0.470 -0.378 0.283
C8 -0.402 0.121 1.451
C9 -0.171 -0.811 2.590
C10 1.006 -0.389 3.454
C11 1.454 -1.388 4.484
O12 1.537 0.689 3.315
H13 0.236 -0.346 -4.395
H14 0.727 1.331 -4.763
H15 -0.366 0.459 -5.859
H16 -0.098 2.042 -2.714
H17 -1.845 2.008 -2.469
H18 -0.495 1.187 1.628
H19 -1.052 -0.836 3.238
H20 -0.025 -1.825 2.219
H21 2.185 -0.934 5.146
H22 1.901 -2.245 3.980
H23 0.603 -1.756 5.056

Forces:
C1 -6.961 6.049 -0.104
O2 4.214 0.078 2.335
C3 0.818 -4.025 -1.469
C4 2.560 -4.628 -10.757
O5 -1.462 4.419 4.969
O6 -0.906 4.364 -2.715
N7 0.516 0.942 8.242
C8 0.353 -13.013 -2.067
C9 -0.608 4.341 1.878
C10 -0.795 0.621 -2.925
C11 1.072 -1.994 0.982
O12 0.017 0.888 0.090
H13 1.939 -9.215 4.717
H14 3.007 4.333 -0.168
H15 -0.219 -0.380 -4.022
H16 -0.542 -0.037 -0.421
H17 -3.372 3.085 1.246
H18 0.153 6.957 0.441
H19 -0.011 -0.026 -0.250
H20 0.489 -3.140 -1.327
H21 1.091 0.304 0.799
H22 0.213 0.359 -0.546
H23 -1.567 -0.279 1.071

Work:
C1 0.977
O2 0.370
C3 -0.014
C4 0.784
O5 0.679
O6 0.471
N7 0.210
C8 0.935
C9 -0.101
C10 0.025
C11 0.102
O12 0.019
H13 0.420
H14 0.588
H15 0.046
H16 0.016
H17 0.365
H18 -0.034
H19 -0.005
H20 0.217
H21 0.095
H22 0.018
H23 0.037

Sum of the work: 6.221 eV. Energy above the relaxed shape: 6.408 eV

CC(=O)OCOC(=O)/C=C\[C@@H]1CO1

Positions:
C1 -0.715 -2.677 1.832
C2 -0.712 -1.346 1.746
O3 0.091 -0.585 2.324
O4 -1.909 -1.087 1.203
C5 -1.964 0.426 0.856
O6 -0.944 0.869 -0.108
C7 -1.431 0.638 -1.505
O8 -2.585 0.357 -1.740
C9 -0.234 0.837 -2.128
C10 0.937 0.846 -2.039
C11 1.798 0.882 -0.765
C12 2.882 1.577 -0.658
O13 3.146 0.169 -0.839
H14 -0.295 -3.149 2.442
H15 -1.592 -3.189 2.620
H16 -0.901 -3.198 1.240
H17 -3.010 0.709 0.487
H18 -1.732 0.850 1.745
H19 -0.596 1.003 -3.231
H20 1.690 1.081 -2.964
H21 1.273 0.436 -0.049
H22 3.359 2.498 -1.361
H23 3.311 1.823 0.263

Relaxed positions:
C1 -0.877 -2.826 2.086
C2 -0.791 -1.347 1.882
O3 0.094 -0.628 2.260
O4 -1.872 -0.895 1.191
C5 -1.881 0.495 0.940
O6 -0.943 0.820 -0.061
C7 -1.358 0.640 -1.343
O8 -2.486 0.341 -1.639
C9 -0.287 0.868 -2.328
C10 1.033 0.923 -2.105
C11 1.781 0.774 -0.845
C12 2.935 1.652 -0.608
O13 3.130 0.313 -1.038
H14 -0.002 -3.168 2.626
H15 -1.782 -3.064 2.642
H16 -0.945 -3.322 1.119
H17 -2.888 0.728 0.615
H18 -1.571 1.042 1.823
H19 -0.657 0.958 -3.339
H20 1.676 1.076 -2.964
H21 1.284 0.352 0.015
H22 3.180 2.410 -1.341
H23 3.224 1.859 0.414

Forces:
C1 -3.503 9.206 11.400
C2 0.705 5.165 2.792
O3 -1.924 -0.938 -2.151
O4 -0.047 4.998 -2.486
C5 -0.896 -1.295 -2.645
O6 -3.832 -1.934 0.784
C7 -2.461 -0.432 6.311
O8 2.431 0.566 -0.475
C9 -12.772 0.460 -9.672
C10 17.487 1.831 0.989
C11 -5.468 -5.252 -4.409
C12 9.079 6.286 -0.445
O13 -1.223 1.298 -1.498
H14 9.494 -5.783 8.438
H15 0.278 2.420 -1.946
H16 -4.742 -12.964 -17.330
H17 1.632 -0.991 0.485
H18 0.728 1.593 2.448
H19 0.830 -0.389 1.308
H20 -2.165 -0.709 1.978
H21 -1.752 -0.796 3.614
H22 -1.697 -2.965 0.808
H23 -0.184 0.624 1.699

Work:
C1 1.046
C2 0.159
O3 0.086
O4 0.494
C5 -0.193
O6 0.064
C7 0.421
O8 0.092
C9 1.313
C10 0.877
C11 0.506
C12 0.465
O13 0.252
H14 2.222
H15 0.103
H16 1.957
H17 0.121
H18 0.307
H19 -0.087
H20 0.017
H21 0.139
H22 0.290
H23 0.148

Sum of the work: 10.800 eV. Energy above the relaxed shape: 10.831 eV